Deprotonation enthalpies (calculated, isolated molecules, 298.15 K, from a machine-learned potential, ±1.8 kJ/mol)

SN1CCC(Cl)C1:

ion formed	atom	deprotonation enthalpy (kJ/mol)
[S-]N1CCC(Cl)C1	S	1454

CS(=O)(=O)CC=N:

ion formed	atom	deprotonation enthalpy (kJ/mol)
CS(=O)(=O)[CH-]C=N	C	1441
[CH2-]S(=O)(=O)CC=N	C	1512

CN(C)CC(O)C1CC1:

ion formed	atom	deprotonation enthalpy (kJ/mol)
CN(C)CC([O-])C1CC1	O	1557

CSC=CCS:

ion formed	atom	deprotonation enthalpy (kJ/mol)
CSC=CC[S-]	S	1464